Addition of methanol to the carbonyl group with CO by substituent, calculated (gas phase, 298.15 K, ±0.6 kcal/mol):

substituent: molecule, product, reaction enthalpy (kcal/mol)
- nitro: CS(=O)(=O)CC(=O)C[N+](=O)[O-], COC(O)(C[N+](=O)[O-])CS(C)(=O)=O, -16.5
- trifluoromethoxy: CS(=O)(=O)CC(=O)COC(F)(F)F, COC(O)(COC(F)(F)F)CS(C)(=O)=O, -15.7
- cyano: CS(=O)(=O)CC(=O)CC#N, COC(O)(CC#N)CS(C)(=O)=O, -15.6
- fluoro: CS(=O)(=O)CC(=O)CF, COC(O)(CF)CS(C)(=O)=O, -15.4
- bromo: CS(=O)(=O)CC(=O)CBr, COC(O)(CBr)CS(C)(=O)=O, -14.5
- ethynyl: C#CCC(=O)CS(C)(=O)=O, C#CCC(O)(CS(C)(=O)=O)OC, -14.4
- trifluoromethyl: CS(=O)(=O)CC(=O)CC(F)(F)F, COC(O)(CC(F)(F)F)CS(C)(=O)=O, -13.7
- carboxy: CS(=O)(=O)CC(=O)CC(=O)O, COC(O)(CC(=O)O)CS(C)(=O)=O, -13.6
- carbamoyl: CS(=O)(=O)CC(=O)CC(N)=O, COC(O)(CC(N)=O)CS(C)(=O)=O, -13.5
- chloro: CS(=O)(=O)CC(=O)CCl, COC(O)(CCl)CS(C)(=O)=O, -13.3
- methoxy: COCC(=O)CS(C)(=O)=O, COCC(O)(CS(C)(=O)=O)OC, -13.0
- methylsulfonyl: CS(=O)(=O)CC(=O)CS(C)(=O)=O, COC(O)(CS(C)(=O)=O)CS(C)(=O)=O, -13.0
- cyclopropyl: CS(=O)(=O)CC(=O)CC1CC1, COC(O)(CC1CC1)CS(C)(=O)=O, -12.7
- amino: CS(=O)(=O)CC(=O)CN, COC(O)(CN)CS(C)(=O)=O, -12.6
- methoxycarbonyl: COC(=O)CC(=O)CS(C)(=O)=O, COC(=O)CC(O)(CS(C)(=O)=O)OC, -12.5
- phenyl: CS(=O)(=O)CC(=O)Cc1ccccc1, COC(O)(Cc1ccccc1)CS(C)(=O)=O, -12.4
- mercapto: CS(=O)(=O)CC(=O)CS, COC(O)(CS)CS(C)(=O)=O, -12.4
- H: CC(=O)CS(C)(=O)=O, COC(C)(O)CS(C)(=O)=O, -12.4
- hydroxy: CS(=O)(=O)CC(=O)CO, COC(O)(CO)CS(C)(=O)=O, -12.3
- aminomethyl: CS(=O)(=O)CC(=O)CCN, COC(O)(CCN)CS(C)(=O)=O, -11.9
- dimethylamino: CN(C)CC(=O)CS(C)(=O)=O, COC(O)(CN(C)C)CS(C)(=O)=O, -11.7
- methyl: CCC(=O)CS(C)(=O)=O, CCC(O)(CS(C)(=O)=O)OC, -11.7
- acetamido: CC(=O)NCC(=O)CS(C)(=O)=O, COC(O)(CNC(C)=O)CS(C)(=O)=O, -11.4
- ethyl: CCCC(=O)CS(C)(=O)=O, CCCC(O)(CS(C)(=O)=O)OC, -11.3
- isopropyl: CC(C)CC(=O)CS(C)(=O)=O, COC(O)(CC(C)C)CS(C)(=O)=O, -10.0
- benzyl: CS(=O)(=O)CC(=O)CCc1ccccc1, COC(O)(CCc1ccccc1)CS(C)(=O)=O, -9.5
- vinyl: C=CCC(=O)CS(C)(=O)=O, C=CCC(O)(CS(C)(=O)=O)OC, -9.4
- acetoxy: CC(=O)OCC(=O)CS(C)(=O)=O, COC(O)(COC(C)=O)CS(C)(=O)=O, -8.9
- hydroxymethyl: CS(=O)(=O)CC(=O)CCO, COC(O)(CCO)CS(C)(=O)=O, -7.8
- methylthio: CSCC(=O)CS(C)(=O)=O, COC(O)(CSC)CS(C)(=O)=O, -7.2
- tert-butyl: CC(C)(C)CC(=O)CS(C)(=O)=O, COC(O)(CC(C)(C)C)CS(C)(=O)=O, -4.4